**Calculated heats of reaction (isolated molecules, 298.15 K, ±0.02 eV)**

| reaction | type | ΔH (eV) | Gibbs energy of reaction (eV) |
| --- | --- | --- | --- |
| C=CC1OC1SC + O ⇌ C=CC(O)C(O)SC | opening of the epoxide with water | -0.951 | -0.470 |
| C=CC1OC1SC + Cl ⇌ CSC1OC1C(C)Cl | addition of hydrogen chloride to the C=C bond | -0.688 | -0.226 |